## Conformers of C[C@H](CCF)OC(=O)CS (calculated, gas phase, atoms numbered as in the SMILES, hydrogens last, ±0.4 kJ/mol)

{"conformer": "1", "shape": "C1-C2-C3-C4 178°; C2-C3-C4-F5 -62°; C1-C2-O6-C7 -81°; C2-O6-C7-O8 2°; O6-C7-C9-S10 -152°", "energy_above_the_lowest_kj_per_mol": 0.00}
{"conformer": "2", "shape": "C1-C2-C3-C4 175°; C2-C3-C4-F5 -65°; C1-C2-O6-C7 -85°; C2-O6-C7-O8 2°; O6-C7-C9-S10 64°", "energy_above_the_lowest_kj_per_mol": 0.52}
{"conformer": "3", "shape": "C1-C2-C3-C4 177°; C2-C3-C4-F5 -177°; C1-C2-O6-C7 -81°; C2-O6-C7-O8 0°; O6-C7-C9-S10 -150°", "energy_above_the_lowest_kj_per_mol": 3.53}
{"conformer": "4", "shape": "C1-C2-C3-C4 73°; C2-C3-C4-F5 -70°; C1-C2-O6-C7 -158°; C2-O6-C7-O8 1°; O6-C7-C9-S10 -152°", "energy_above_the_lowest_kj_per_mol": 3.81}
{"conformer": "5", "shape": "C1-C2-C3-C4 62°; C2-C3-C4-F5 58°; C1-C2-O6-C7 -81°; C2-O6-C7-O8 1°; O6-C7-C9-S10 -151°", "energy_above_the_lowest_kj_per_mol": 4.27}